# Acidities of OB(O)c1csc(S)n1 (calculated, gas phase, 298.15 K, machine-learned potential, ±0.5 kcal/mol)

ion formed          atom  deprotonation enthalpy (kcal/mol)
OB(O)c1csc([S-])n1  S     325.6
[O-]B(O)c1csc(S)n1  O     354.2